# Conformers (computed, isolated molecules, atoms numbered as in the SMILES, hydrogens last, from a machine-learned potential, ±0.4 kJ/mol)

## COCCc1cccc(C(=O)OC)c1

{"conformer": "1", "shape": "C1-O2-C3-C4 -175°; O2-C3-C4-C5 68°; C3-C4-C5-C6 -78°; C8-C9-C10-O11 -180°; C9-C10-O12-C13 -180°", "relative_energy_kj_per_mol": 0.0}
{"conformer": "2", "shape": "C1-O2-C3-C4 179°; O2-C3-C4-C5 179°; C3-C4-C5-C6 -93°; C8-C9-C10-O11 178°; C9-C10-O12-C13 -180°", "relative_energy_kj_per_mol": 0.4}
{"conformer": "3", "shape": "C1-O2-C3-C4 -180°; O2-C3-C4-C5 180°; C3-C4-C5-C6 94°; C8-C9-C10-O11 0°; C9-C10-O12-C13 -180°", "relative_energy_kj_per_mol": 0.5}
{"conformer": "4", "shape": "C1-O2-C3-C4 -175°; O2-C3-C4-C5 68°; C3-C4-C5-C6 -78°; C8-C9-C10-O11 1°; C9-C10-O12-C13 180°", "relative_energy_kj_per_mol": 0.6}
{"conformer": "5", "shape": "C1-O2-C3-C4 -175°; O2-C3-C4-C5 69°; C3-C4-C5-C6 101°; C8-C9-C10-O11 1°; C9-C10-O12-C13 180°", "relative_energy_kj_per_mol": 1.4}

## COCCc1cccc(C(C)(C)C)c1

{"conformer": "1", "shape": "C1-O2-C3-C4 -180°; O2-C3-C4-C5 -180°; C3-C4-C5-C6 -90°; C8-C9-C10-C11 -1°", "relative_energy_kj_per_mol": 0.0}
{"conformer": "2", "shape": "C1-O2-C3-C4 177°; O2-C3-C4-C5 -68°; C3-C4-C5-C6 -100°; C8-C9-C10-C11 -121°", "relative_energy_kj_per_mol": 0.5}
{"conformer": "3", "shape": "C1-O2-C3-C4 -177°; O2-C3-C4-C5 67°; C3-C4-C5-C6 -84°; C8-C9-C10-C11 0°", "relative_energy_kj_per_mol": 1.7}
{"conformer": "4", "shape": "C1-O2-C3-C4 -176°; O2-C3-C4-C5 68°; C3-C4-C5-C6 -79°; C8-C9-C10-C11 -119°", "relative_energy_kj_per_mol": 1.8}
{"conformer": "5", "shape": "C1-O2-C3-C4 -175°; O2-C3-C4-C5 69°; C3-C4-C5-C6 -77°; C8-C9-C10-C11 -60°", "relative_energy_kj_per_mol": 2.1}

## COCCc1cccc(C(C)C)c1

{"conformer": "1", "shape": "C1-O2-C3-C4 -180°; O2-C3-C4-C5 -179°; C3-C4-C5-C6 90°; C8-C9-C10-C11 -117°", "relative_energy_kj_per_mol": 0.0}
{"conformer": "2", "shape": "C1-O2-C3-C4 180°; O2-C3-C4-C5 178°; C3-C4-C5-C6 95°; C8-C9-C10-C11 63°", "relative_energy_kj_per_mol": 0.3}
{"conformer": "3", "shape": "C1-O2-C3-C4 174°; O2-C3-C4-C5 -70°; C3-C4-C5-C6 -105°; C8-C9-C10-C11 116°", "relative_energy_kj_per_mol": 0.9}
{"conformer": "4", "shape": "C1-O2-C3-C4 -175°; O2-C3-C4-C5 70°; C3-C4-C5-C6 104°; C8-C9-C10-C11 -62°", "relative_energy_kj_per_mol": 1.6}

## COCCc1cccc([C@H]2CO2)c1

{"conformer": "1", "shape": "C1-O2-C3-C4 180°; O2-C3-C4-C5 179°; C3-C4-C5-C6 86°; C8-C9-C10-C11 130°", "relative_energy_kj_per_mol": 0.0}
{"conformer": "2", "shape": "C1-O2-C3-C4 179°; O2-C3-C4-C5 180°; C3-C4-C5-C6 -97°; C8-C9-C10-C11 -49°", "relative_energy_kj_per_mol": 0.6}
{"conformer": "3", "shape": "C1-O2-C3-C4 179°; O2-C3-C4-C5 180°; C3-C4-C5-C6 83°; C8-C9-C10-C11 -50°", "relative_energy_kj_per_mol": 0.6}
{"conformer": "4", "shape": "C1-O2-C3-C4 177°; O2-C3-C4-C5 -69°; C3-C4-C5-C6 -100°; C8-C9-C10-C11 -48°", "relative_energy_kj_per_mol": 0.8}
{"conformer": "5", "shape": "C1-O2-C3-C4 -175°; O2-C3-C4-C5 67°; C3-C4-C5-C6 92°; C8-C9-C10-C11 -49°", "relative_energy_kj_per_mol": 0.9}